Proton affinities (computed, gas phase, 298.15 K, ±2 kJ/mol):

**N#CCNC(=O)OCCc1ccccc1**

ion formed,atom,proton affinity (kJ/mol)
N#CCNC(=[OH+])OCCc1ccccc1,O,861
[NH+]#CCNC(=O)OCCc1ccccc1,N,831
N#CCNC(=O)[OH+]CCc1ccccc1,O,755

**CC(C)CC(=O)C=CCC(N)=O**

ion formed,atom,proton affinity (kJ/mol)
CC(C)CC(=O)C=CCC(N)=[OH+],O,938

**C#CCCNC(=O)C(N)OC(F)(F)F**

ion formed,atom,proton affinity (kJ/mol)
C#CCCNC(=[OH+])C(N)OC(F)(F)F,O,900
C#CCCNC(=O)C([NH3+])OC(F)(F)F,N,889

**NCc1ncccc1Cc1ccccc1**

ion formed,atom,proton affinity (kJ/mol)
NCc1[nH+]cccc1Cc1ccccc1,N,998
[NH3+]Cc1ncccc1Cc1ccccc1,N,972

**C#CCCC(=S)c1ccc(C#N)cc1**

ion formed,atom,proton affinity (kJ/mol)
C#CCCC(=[SH+])c1ccc(C#N)cc1,S,851
C#CCCC(=S)c1ccc(C#[NH+])cc1,N,811

**C=CCNC(S)C(=O)O**

ion formed,atom,proton affinity (kJ/mol)
C=CC[NH2+]C(S)C(=O)O,N,913